Computed reaction enthalpies from bond strengths (isolated molecules, 298.15 K, bond dissociation enthalpies in kJ/mol, machine-learned potential, ±2 kJ/mol)

CC(=O)Nc1ccc(Br)cn1 + hydrogen chloride, Cl → acetyl chloride, CC(=O)Cl + Nc1ccc(Br)cn1
Broken: C-N in CC(=O)Nc1ccc(Br)cn1 363.7, Cl-H in hydrogen chloride, Cl 431.1
Formed: C-Cl in acetyl chloride, CC(=O)Cl 352.4, N-H in Nc1ccc(Br)cn1 396.0
ΔH = 794.8 - 748.4 = 46.4 kJ/mol

CC(=O)Nc1ccc(C(C)(C)C)nc1 + methane, C → Cc1ccc(C(C)(C)C)nc1 + acetamide, CC(N)=O
Broken: C-N in CC(=O)Nc1ccc(C(C)(C)C)nc1 461.3, C-H in methane, C 438.0
Formed: C-C in Cc1ccc(C(C)(C)C)nc1 435.7, N-H in acetamide, CC(N)=O 466.9
ΔH = 899.3 - 902.6 = -3.3 kJ/mol

CC(=O)Nc1ccc(C(C)=O)nc1 + hydrogen sulfide, S → CC(=O)S + CC(=O)c1ccc(N)cn1
Broken: C-N in CC(=O)Nc1ccc(C(C)=O)nc1 349.3, S-H in hydrogen sulfide, S 380.5
Formed: C-S in CC(=O)S 310.1, N-H in CC(=O)c1ccc(N)cn1 385.9
ΔH = 729.8 - 696.0 = 33.8 kJ/mol